**Interaction energies (calculated, isolated molecules, molecules kept rigid in the shapes that they have in contact, zero with the same shapes far apart, ±0.4 kJ/mol)**

ClC1=NNCC1 and CC, Cl···C

| distance (Å) | energy (kJ/mol) |
| --- | --- |
| 3.50 | -7 |
| 3.70 | -11 |
| 3.90 | -12 |
| 4.10 | -11 |
| 4.30 | -10 |
| 4.60 | -8 |
| 4.90 | -6 |
| 5.40 | -4 |
| 5.90 | -2 |
| 6.90 | -1 |
| 7.90 | 0 |
| 9.90 | 0 |

CCC(=O)C=O and NC=O, C···O

| distance (Å) | energy (kJ/mol) |
| --- | --- |
| 2.30 | -22 |
| 2.50 | -34 |
| 2.70 | -37 |
| 2.90 | -36 |
| 3.10 | -32 |
| 3.40 | -25 |
| 3.70 | -19 |
| 4.20 | -12 |
| 4.70 | -8 |
| 5.70 | -3 |
| 6.70 | -2 |
| 8.70 | -1 |